Calculated torsional energies (isolated molecules, the rest relaxed at each angle, atoms numbered as in the SMILES, hydrogens last, ±0.4 kJ/mol):

**C=C(C)C(=C)C**

C1-C2-C4-C5 angle (degrees),torsional energy (kJ/mol)
0,19.7
15,16.7
30,12.7
45,11.2
60,12.9
75,16.1
90,18.8
105,19.9
120,17.9
135,13.2
150,6.9
165,1.8
180,0.0
195,1.8
210,6.9
225,13.2
240,17.9
255,19.9
270,18.8
285,16.1
300,12.9
315,11.2
330,12.7
345,16.7

**COCN1CCCO1**

C1-O2-C3-N4 angle (degrees),torsional energy (kJ/mol)
0,38.6
15,36.5
30,31.5
45,20.6
60,12.2
75,8.1
90,6.3
105,5.6
120,7.6
135,6.6
150,4.0
165,0.8
180,0.0
195,0.8
210,4.0
225,6.6
240,7.6
255,5.6
270,6.3
285,8.1
300,12.2
315,20.6
330,31.5
345,36.5